Computed proton affinities (gas phase, 298.15 K, machine-learned potential, ±0.02 eV)

**C=CCC(C=C)SC#N**

ion formed	atom	proton affinity (eV)
C=CCC(C=C)SC#[NH+]	N	8.599
C=CCC(C=C)[SH+]C#N	S	7.612

**CC(O)CON=O**

ion formed	atom	proton affinity (eV)
CC([OH2+])CON=O	O	8.224